A distorted molecule, computed positions (Å), displacements from the relaxed shape (Å), forces (eV/Å, ±0.009) and work on the way back, half of force times distance (eV). Atoms in the order of the SMILES, hydrogens last

**O=C(O)C/N=C\C=C/CF**

O1: at (-3.909, 1.804, 0.184); moved by (0.096, -0.024, -0.019); force (-6.378, 6.430, -2.520); work (0.359)
C2: at (-3.284, 0.970, 0.574); moved by (-0.031, 0.000, -0.003); force (7.453, -5.845, 1.712); work (0.118)
O3: at (-3.607, -0.015, 1.449); moved by (-0.011, -0.052, -0.017); force (-2.628, 2.166, -0.749); work (0.035)
C4: at (-1.722, 0.930, 0.026); moved by (0.098, 0.058, -0.043); force (-4.246, -4.030, 1.624); work (0.360)
N5: at (-1.261, -0.303, 0.706); moved by (-0.114, -0.043, 0.024); force (6.001, -0.194, -1.492); work (0.356)
C6: at (0.057, -0.581, 0.420); moved by (-0.015, -0.055, 0.017); force (-6.066, 7.889, -2.895); work (0.196)
C7: at (0.877, 0.320, -0.484); moved by (-0.039, 0.086, 0.035); force (3.760, -4.115, 0.786); work (0.237)
C8: at (2.204, 0.030, -0.884); moved by (0.018, 0.063, -0.027); force (-6.145, -4.381, 6.848); work (0.286)
C9: at (3.076, -1.054, -0.384); moved by (-0.020, 0.079, 0.049); force (0.878, -0.996, -2.832); work (0.118)
F10: at (2.519, -1.962, 0.433); moved by (-0.005, 0.057, -0.023); force (-0.686, -0.346, 1.328); work (0.023)
H11: at (-2.820, -0.474, 1.615); moved by (-0.016, 0.049, 0.035); force (2.191, -1.430, 0.246); work (0.048)
H12: at (-1.814, 0.737, -1.035); moved by (0.058, -0.046, -0.018); force (0.187, 0.449, -0.201); work (0.003)
H13: at (-1.338, 1.838, 0.328); moved by (-0.003, 0.017, 0.027); force (1.304, 1.711, 0.421); work (-0.018)
H14: at (0.502, -1.333, 0.791); moved by (-0.001, 0.053, -0.105); force (2.762, -5.467, 2.763); work (0.291)
H15: at (0.571, 1.130, -1.011); moved by (0.102, 0.024, -0.033); force (-1.835, 2.209, -0.948); work (0.051)
H16: at (2.603, 0.589, -1.521); moved by (-0.064, -0.054, 0.036); force (3.317, 4.754, -5.237); work (0.329)
H17: at (3.413, -1.682, -1.262); moved by (-0.002, 0.018, 0.047); force (-0.251, 0.830, 0.407); work (-0.017)
H18: at (4.000, -0.674, 0.006); moved by (0.016, 0.038, -0.036); force (0.383, 0.368, 0.739); work (0.003)

Sum of the work: 2.778 eV. Energy above the relaxed shape: 2.694 eV